# Enthalpies of isomers (calculated, isolated molecules, 298.15 K, ±1.1 kJ/mol)

## C4H9NO2

isomer	relative enthalpy (kJ/mol)
N[C@@H](O)C[C@@H]1CO1	0
N[C@@H](O)C[C@H]1CO1	2

## C12H25N3O

isomer	relative enthalpy (kJ/mol)
CC(C)(C)[C@@]1(NN)OCC[C@H]2CNCC[C@@H]21	0
CC(C)(C)[C@@]1(NN)OCC[C@@H]2CNCC[C@@H]21	12
CC(C)(C)[C@@]1(NN)OCC[C@@H]2CNCC[C@H]21	16
CC(C)(C)[C@@]1(NN)OCC[C@H]2CNCC[C@H]21	37

## C15H21NS

isomer	relative enthalpy (kJ/mol)
c1cncc(CS[C@@H]2CCC[C@@H]3CCC[C@H]32)c1	0
c1cncc(CS[C@@H]2CCC[C@H]3CCC[C@H]32)c1	7
c1cncc(CS[C@@H]2CCC[C@H]3CCC[C@@H]32)c1	7
c1cncc(CS[C@@H]2CCC[C@@H]3CCC[C@@H]32)c1	15